# Computed electron affinities of radicals (gas phase, 298.15 K, machine-learned potential, ±2 kJ/mol)

{"radical": "CON1CC[C](C#N)CC1=O", "anion": "CON1CC[C-](C#N)CC1=O", "electron_affinity_kj_per_mol": 176.3}
{"radical": "CON1CCC(C#N)[CH]C1=O", "anion": "CON1CCC(C#N)[CH-]C1=O", "electron_affinity_kj_per_mol": 219.5}
{"radical": "CON1CC[C](C(=O)O)CC1=O", "anion": "CON1CC[C-](C(=O)O)CC1=O", "electron_affinity_kj_per_mol": 197.9}
{"radical": "CON1CCC(C([O])=O)CC1=O", "anion": "CON1CCC(C(=O)[O-])CC1=O", "electron_affinity_kj_per_mol": 368.3}
{"radical": "CON1CCC(C(=O)O)[CH]C1=O", "anion": "CON1CCC(C(=O)O)[CH-]C1=O", "electron_affinity_kj_per_mol": 220.7}
{"radical": "CON1CCC(C(C)(C)C)[CH]C1=O", "anion": "CON1CCC(C(C)(C)C)[CH-]C1=O", "electron_affinity_kj_per_mol": 159.5}
{"radical": "CON1CCC(C(F)(F)F)[CH]C1=O", "anion": "CON1CCC(C(F)(F)F)[CH-]C1=O", "electron_affinity_kj_per_mol": 206.6}
{"radical": "CON1CC[C](C(N)=O)CC1=O", "anion": "CON1CC[C-](C(N)=O)CC1=O", "electron_affinity_kj_per_mol": 176.4}
{"radical": "CON1CCC(C([NH])=O)CC1=O", "anion": "CON1CCC(C([NH-])=O)CC1=O", "electron_affinity_kj_per_mol": 316.6}
{"radical": "CON1CCC(C(N)=O)[CH]C1=O", "anion": "CON1CCC(C(N)=O)[CH-]C1=O", "electron_affinity_kj_per_mol": 210.0}
{"radical": "CON1CCC(C2CC2)[CH]C1=O", "anion": "CON1CCC(C2CC2)[CH-]C1=O", "electron_affinity_kj_per_mol": 165.3}